**Computed electron affinities of radicals (gas phase, 298.15 K, machine-learned potential, ±2 kJ/mol)**

radical: anion | electron affinity (kJ/mol)
O=C[CH]S(=O)(=O)NCC(F)(F)F: O=C[CH-]S(=O)(=O)NCC(F)(F)F | 340.7
O=CCS(=O)(=O)[N]CC(F)(F)F: O=CCS(=O)(=O)[N-]CC(F)(F)F | 371.0
O=C[CH]S(=O)(=O)NCCl: O=C[CH-]S(=O)(=O)NCCl | 330.3
O=C[CH]S(=O)(=O)NCF: O=C[CH-]S(=O)(=O)NCF | 329.0
O=CCS(=O)(=O)[N]CF: O=CCS(=O)(=O)[N-]CF | 378.1
O=C[CH]S(=O)(=O)NC[N+](=O)[O-]: O=C[CH-]S(=O)(=O)NC[N+](=O)[O-] | 339.5
O=CCS(=O)(=O)[N]C[N+](=O)[O-]: O=CCS(=O)(=O)[N-]C[N+](=O)[O-] | 420.1
O=C[CH]S(=O)(=O)NCc1ccccc1: O=C[CH-]S(=O)(=O)NCc1ccccc1 | 312.6
O=CCS(=O)(=O)[N]Cc1ccccc1: O=CCS(=O)(=O)[N-]Cc1ccccc1 | 337.6
O=S(=O)([CH]Br)NCC1CC1: O=S(=O)([CH-]Br)NCC1CC1 | 238.4
O=S(=O)(CBr)[N]CC1CC1: O=S(=O)(CBr)[N-]CC1CC1 | 320.7
O=S(=O)([CH]Br)NCCc1ccccc1: O=S(=O)([CH-]Br)NCCc1ccccc1 | 235.2
O=S(=O)(CBr)[N]CCc1ccccc1: O=S(=O)(CBr)[N-]CCc1ccccc1 | 330.1
O=S(=O)([CH]Br)NCCl: O=S(=O)([CH-]Br)NCCl | 256.6
O=S(=O)([CH]Br)NCS: O=S(=O)([CH-]Br)NCS | 254.2
O=S(=O)(CBr)[N]CS: O=S(=O)(CBr)[N-]CS | 349.5
O=S(=O)(CBr)NC[S]: O=S(=O)(CBr)NC[S-] | 298.5
O=S(=O)([CH]Br)NCc1ccccc1: O=S(=O)([CH-]Br)NCc1ccccc1 | 245.6
O=S(=O)(CBr)[N]Cc1ccccc1: O=S(=O)(CBr)[N-]Cc1ccccc1 | 333.7
O=S(=O)([CH]C(F)(F)F)NCBr: O=S(=O)([CH-]C(F)(F)F)NCBr | 320.5
O=S(=O)([CH]C(F)(F)F)NCC(F)(F)F: O=S(=O)([CH-]C(F)(F)F)NCC(F)(F)F | 323.1
O=S(=O)(CC(F)(F)F)[N]CC(F)(F)F: O=S(=O)(CC(F)(F)F)[N-]CC(F)(F)F | 373.5